## Proton affinities (calculated, isolated molecules, 298.15 K, ±2 kJ/mol)

### CC(=O)Oc1cccc2cc(CN)[nH]c12

| ion formed | atom | proton affinity (kJ/mol) |
| --- | --- | --- |
| CC(=O)Oc1cccc2cc(C[NH3+])[nH]c12 | N | 920.6 |
| CC(=[OH+])Oc1cccc2cc(CN)[nH]c12 | O | 862.1 |
| CC(=O)[OH+]c1cccc2cc(CN)[nH]c12 | O | 781.3 |

### N#CCN(C=O)Cc1ccncc1

| ion formed | atom | proton affinity (kJ/mol) |
| --- | --- | --- |
| N#CCN(C=O)Cc1cc[nH+]cc1 | N | 939.8 |
| N#CCN(C=[OH+])Cc1ccncc1 | O | 834.3 |
| [NH+]#CCN(C=O)Cc1ccncc1 | N | 792.5 |

### CC(=O)CNC(=S)NBr

| ion formed | atom | proton affinity (kJ/mol) |
| --- | --- | --- |
| CC(=O)CNC(=[SH+])NBr | S | 895.1 |